Distorted molecules: computed positions (Å) and forces (meV/Å, ±9); atoms in the order of the SMILES, hydrogens last

COC[C@@H]1CC[C@@H]([Si](C)(C)C)C1=O

Energy above the relaxed shape: 244 meV

atom x y z Fx Fy Fz
C1 -1.899 -4.009 -1.418 -12 -3 1
O2 -1.716 -2.776 -0.764 2 -13 6
C3 -0.805 -2.892 0.308 3 -9 48
C4 -0.501 -1.506 0.823 -150 -181 -154
C5 -1.694 -0.634 1.205 -41 -47 17
C6 -1.158 0.798 1.073 99 -135 981
C7 -0.185 0.745 -0.073 -1935 859 -3538
Si8 1.176 2.009 -0.191 441 198 261
C9 0.475 3.679 0.268 -20 -5 -15
C10 1.931 2.060 -1.891 -112 -64 -44
C11 2.444 1.480 1.074 142 131 16
C12 0.241 -0.672 -0.225 400 -489 714
O13 1.090 -1.110 -0.967 -72 59 -162
H14 -0.956 -4.379 -1.830 7 4 -5
H15 -2.302 -4.764 -0.734 0 9 1
H16 -2.606 -3.847 -2.226 -3 -1 0
H17 0.125 -3.357 -0.039 -13 12 0
H18 -1.232 -3.519 1.100 -8 -17 -7
H19 0.182 -1.596 1.676 27 30 -21
H20 -2.077 -0.854 2.201 -1 13 -6
H21 -2.496 -0.799 0.486 -2 -3 -13
H22 -1.952 1.537 0.982 122 2 -150
H23 -0.578 1.054 1.964 -211 -9 272
H24 -0.836 0.914 -1.074 1314 -312 1765
H25 -0.285 3.998 -0.447 -9 8 1
H26 0.017 3.662 1.259 6 -1 -6
H27 1.259 4.440 0.278 -9 -25 -7
H28 2.784 2.740 -1.925 -1 8 32
H29 1.205 2.400 -2.632 22 -10 9
H30 2.267 1.064 -2.181 2 13 4
H31 2.016 1.421 2.077 -10 1 -24
H32 3.269 2.193 1.113 34 -19 37
H33 2.858 0.503 0.821 -11 -3 -10

CC/C=C/[C@@H](O)C1CC1

Energy above the relaxed shape: 312 meV

atom x y z Fx Fy Fz
C1 -2.103 3.189 -0.559 -12 -27 4
C2 -1.062 2.566 0.369 56 33 0
C3 -1.051 1.073 0.278 -17 -240 -7
C4 0.001 0.334 -0.076 858 944 -236
C5 0.073 -1.124 -0.193 -4782 -1736 1408
O6 0.234 -1.591 -1.497 762 -25 -859
C7 1.018 -1.780 0.734 1007 13 20
C8 2.440 -1.891 0.273 351 -142 239
C9 1.594 -3.128 0.421 -53 34 -118
H10 -3.101 2.815 -0.328 9 4 -6
H11 -1.887 2.946 -1.598 1 -1 -8
H12 -2.119 4.273 -0.459 5 1 6
H13 -0.069 2.952 0.135 -17 -11 0
H14 -1.283 2.862 1.398 1 -14 -3
H15 -1.984 0.568 0.517 -2 -34 -3
H16 0.947 0.806 -0.324 15 373 13
H17 -1.016 -1.515 0.152 1884 747 -459
H18 -0.342 -1.088 -2.075 29 13 112
H19 0.866 -1.548 1.779 -84 62 -91
H20 3.221 -1.717 0.998 33 -38 -40
H21 2.658 -1.573 -0.735 -23 13 15
H22 1.265 -3.603 -0.490 6 -6 22
H23 1.799 -3.790 1.249 -24 39 -8

CP(C)CC(=O)C(=O)CS

Energy above the relaxed shape: 1294 meV

atom x y z Fx Fy Fz
C1 2.633 0.051 -0.906 -1825 -4310 2160
P2 2.128 0.226 0.887 -1097 1436 -1506
C3 1.087 1.792 0.592 664 -579 3323
C4 0.707 -0.991 0.964 3769 -1143 1487
C5 -0.327 -0.845 0.078 -5229 1292 -3951
O6 -0.336 -1.158 -1.105 796 -387 -109
C7 -1.695 -0.112 0.484 4342 498 5404
O8 -1.638 0.365 1.656 -1062 -828 -2973
C9 -2.801 -0.016 -0.418 -396 1716 -1937
S10 -3.514 -1.626 -0.577 -2620 -100 1458
H11 3.312 0.739 -1.153 2472 2809 -997
H12 3.125 -0.952 -0.922 -185 681 -309
H13 1.783 -0.011 -1.560 -324 240 -308
H14 1.806 2.599 0.572 -53 344 -419
H15 0.473 1.943 1.526 583 -70 -854
H16 0.405 1.767 -0.209 -446 -69 -1307
H17 1.193 -1.954 0.793 -36 -45 -46
H18 0.410 -0.953 1.963 -692 91 1583
H19 -2.450 0.314 -1.452 -567 -138 1466
H20 -3.498 0.705 0.071 162 -677 -782
H21 -2.631 -2.139 -1.321 1744 -762 -1382

CC(C)C[C@@H](CF)C(=O)O

Energy above the relaxed shape: 2885 meV

atom x y z Fx Fy Fz
C1 -1.829 0.419 -1.031 1035 2949 -5775
C2 -0.861 -0.655 -0.850 1574 -559 2616
C3 -1.570 -2.035 -0.799 1678 2262 3491
C4 -0.171 -0.367 0.717 6090 -4065 -9125
C5 0.636 0.869 0.709 838 3053 -1023
C6 1.354 0.931 2.013 306 954 2190
F7 2.131 2.115 2.131 -588 -498 -215
C8 1.721 1.101 -0.459 -2229 -6643 6242
O9 1.707 1.733 -1.396 -307 4804 -4987
O10 2.564 0.045 -0.323 961 459 -471
H11 -1.348 1.521 -1.151 -1074 -2594 56
H12 -2.484 0.200 -1.987 1387 692 1312
H13 -2.542 0.491 -0.339 -2567 125 3358
H14 -0.073 -0.665 -1.669 -737 73 1210
H15 -0.797 -2.724 -0.542 180 -1025 -308
H16 -2.312 -2.050 0.022 220 58 -487
H17 -2.013 -2.130 -1.696 -1536 -1124 -3010
H18 -0.905 -0.402 1.307 -5672 82 4890
H19 0.457 -1.372 0.782 -885 2249 487
H20 -0.038 1.757 0.521 563 -786 899
H21 0.610 0.943 2.855 627 106 -707
H22 2.073 0.123 2.239 -545 122 -680
H23 3.064 0.179 -1.139 683 -695 40